Conformers of C=CCC(=S)C(=O)OC (computed, gas phase, atoms numbered as in the SMILES, hydrogens last, machine-learned potential, ±0.1 kcal/mol)

conformer: shape | relative energy (kcal/mol)
1: C1-C2-C3-C4 -106°; C2-C3-C4-S5 -112°; C3-C4-C6-O7 42°; C4-C6-O8-C9 -180° | 0.00
2: C1-C2-C3-C4 113°; C2-C3-C4-S5 -121°; C3-C4-C6-O7 29°; C4-C6-O8-C9 -179° | 0.29
3: C1-C2-C3-C4 -111°; C2-C3-C4-S5 -121°; C3-C4-C6-O7 -126°; C4-C6-O8-C9 -180° | 1.10
4: C1-C2-C3-C4 15°; C2-C3-C4-S5 -118°; C3-C4-C6-O7 -136°; C4-C6-O8-C9 180° | 1.30
5: C1-C2-C3-C4 122°; C2-C3-C4-S5 -114°; C3-C4-C6-O7 -98°; C4-C6-O8-C9 179° | 2.06